Conformers (calculated, gas phase, atoms numbered as in the SMILES, hydrogens last, from a machine-learned potential, ±0.1 kcal/mol)

C[C@@]1(NC(=O)Nc2csnn2)CC[C@@H](NNC=O)C1:

conformer: shape | ΔE (kcal/mol)
1: C1-C2-N3-C4 -61°; C2-N3-C4-O5 -10°; N3-C4-N6-C7 179°; C4-N6-C7-C8 1°; C13-C14-N15-N16 -173° | 0.00
2: C1-C2-N3-C4 -61°; C2-N3-C4-O5 -8°; N3-C4-N6-C7 177°; C4-N6-C7-C8 5°; C13-C14-N15-N16 -174° | 0.01
3: C1-C2-N3-C4 -61°; C2-N3-C4-O5 -11°; N3-C4-N6-C7 176°; C4-N6-C7-C8 6°; C13-C14-N15-N16 -61° | 0.99
4: C1-C2-N3-C4 67°; C2-N3-C4-O5 3°; N3-C4-N6-C7 7°; C4-N6-C7-C8 173°; C13-C14-N15-N16 -62°; hydrogen bond N3-H···N11 1.96 Å | 1.53
5: C1-C2-N3-C4 59°; C2-N3-C4-O5 -162°; N3-C4-N6-C7 177°; C4-N6-C7-C8 2°; C13-C14-N15-N16 -173° | 2.32

C[C@@]1(NC(=O)Nc2csnn2)CC[C@H](NNC=O)C1:

1: C1-C2-N3-C4 -172°; C2-N3-C4-O5 177°; N3-C4-N6-C7 169°; C4-N6-C7-C8 22°; C13-C14-N15-N16 170°; hydrogen bond N16-H···N11 2.05 Å | 0.00
2: C1-C2-N3-C4 71°; C2-N3-C4-O5 -16°; N3-C4-N6-C7 176°; C4-N6-C7-C8 0°; C13-C14-N15-N16 173°; hydrogen bond N3-H···O18 1.93 Å | 3.26
3: C1-C2-N3-C4 67°; C2-N3-C4-O5 -12°; N3-C4-N6-C7 176°; C4-N6-C7-C8 5°; C13-C14-N15-N16 168° | 4.49
4: C1-C2-N3-C4 -176°; C2-N3-C4-O5 4°; N3-C4-N6-C7 5°; C4-N6-C7-C8 175°; C13-C14-N15-N16 -56°; hydrogen bond N3-H···N11 1.94 Å; hydrogen bond N16-H···O5 1.94 Å | 6.89
5: C1-C2-N3-C4 -64°; C2-N3-C4-O5 -10°; N3-C4-N6-C7 179°; C4-N6-C7-C8 5°; C13-C14-N15-N16 -53° | 8.41

CC1(N[C@@H](CO)[C@]23CCCCC[C@@H]2CC3)OCCCO1:

1: C1-C2-N3-C4 45°; C2-N3-C4-C5 71°; N3-C4-C5-O6 -146°; C4-C5-O6-H28 176°; N3-C4-C7-C8 176°; C1 on C2 axial; N3 on C2 equatorial | 0.00
2: C1-C2-N3-C4 171°; C2-N3-C4-C5 97°; N3-C4-C5-O6 -69°; C4-C5-O6-H28 39°; N3-C4-C7-C8 54°; C1 on C2 axial; N3 on C2 equatorial; hydrogen bond O6-H···O20 1.79 Å | 0.27
3: C1-C2-N3-C4 -175°; C2-N3-C4-C5 91°; N3-C4-C5-O6 53°; C4-C5-O6-H28 -155°; N3-C4-C7-C8 58°; C1 on C2 axial; N3 on C2 equatorial; hydrogen bond N3-H···O6 2.27 Å | 1.65
4: C1-C2-N3-C4 35°; C2-N3-C4-C5 84°; N3-C4-C5-O6 -67°; C4-C5-O6-H28 62°; N3-C4-C7-C8 59°; hydrogen bond O6-H···O20 1.87 Å | 2.45
5: C1-C2-N3-C4 71°; C2-N3-C4-C5 86°; N3-C4-C5-O6 53°; C4-C5-O6-H28 -141°; N3-C4-C7-C8 57°; C1 on C2 axial; N3 on C2 equatorial | 3.39

C[C@@]1(N[C@@]2(O)COCC[C@@H]2S)N[C@H](C=O)OC[C@@H]1N:

1: C1-C2-N3-C4 48°; C2-N3-C4-O5 -67°; N3-C4-O5-H24 156°; C9-C10-S11-H32 -65°; N12-C13-C14-O15 108°; C1 on C2 axial; N3 on C2 equatorial; C14 on C13 equatorial; N19 on C18 axial; N3 on C4 equatorial; O5 on C4 axial; S11 on C10 equatorial; hydrogen bond O5-H···O7 2.19 Å | 0.00
2: C1-C2-N3-C4 -37°; C2-N3-C4-O5 -44°; N3-C4-O5-H24 155°; C9-C10-S11-H32 -67°; N12-C13-C14-O15 -1°; hydrogen bond N3-H···O16 2.22 Å; hydrogen bond O5-H···O7 2.18 Å; hydrogen bond N19-H···O5 2.04 Å | 1.64
3: C1-C2-N3-C4 -48°; C2-N3-C4-O5 -39°; N3-C4-O5-H24 157°; C9-C10-S11-H32 145°; N12-C13-C14-O15 -1°; C1 on C2 axial; N3 on C2 equatorial; C14 on C13 equatorial; N19 on C18 axial; N3 on C4 equatorial; O5 on C4 axial; S11 on C10 equatorial; hydrogen bond N3-H···N19 2.18 Å; hydrogen bond O5-H···O7 2.20 Å | 1.91
4: C1-C2-N3-C4 33°; C2-N3-C4-O5 -63°; N3-C4-O5-H24 155°; C9-C10-S11-H32 137°; N12-C13-C14-O15 109°; C1 on C2 axial; N3 on C2 equatorial; C14 on C13 equatorial; N19 on C18 axial; N3 on C4 equatorial; O5 on C4 axial; S11 on C10 equatorial; hydrogen bond O5-H···O7 2.18 Å | 2.43
5: C1-C2-N3-C4 91°; C2-N3-C4-O5 -42°; N3-C4-O5-H24 -74°; C9-C10-S11-H32 -178°; N12-C13-C14-O15 39°; hydrogen bond N3-H···N19 2.05 Å; hydrogen bond N12-H···O5 2.26 Å | 3.67

C[C@@]1(N[C@@]2(O)COCC[C@H]2S)N[C@H](C=O)OC[C@@H]1N:

1: C1-C2-N3-C4 -49°; C2-N3-C4-O5 -39°; N3-C4-O5-H24 -77°; C9-C10-S11-H32 62°; N12-C13-C14-O15 4°; C1 on C2 axial; N3 on C2 equatorial; C14 on C13 equatorial; N19 on C18 axial; N3 on C4 axial; O5 on C4 equatorial; S11 on C10 equatorial | 0.00
2: C1-C2-N3-C4 50°; C2-N3-C4-O5 35°; N3-C4-O5-H24 147°; C9-C10-S11-H32 155°; N12-C13-C14-O15 0°; hydrogen bond N3-H···O16 2.19 Å; hydrogen bond O5-H···O7 2.18 Å; hydrogen bond N12-H···O5 2.15 Å | 0.10
3: C1-C2-N3-C4 -58°; C2-N3-C4-O5 -62°; N3-C4-O5-H24 47°; C9-C10-S11-H32 29°; N12-C13-C14-O15 -2°; hydrogen bond N3-H···O16 2.24 Å; hydrogen bond O5-H···N19 1.85 Å | 1.39
4: C1-C2-N3-C4 51°; C2-N3-C4-O5 -73°; N3-C4-O5-H24 160°; C9-C10-S11-H32 155°; N12-C13-C14-O15 98°; hydrogen bond N3-H···N19 2.28 Å; hydrogen bond O5-H···O7 2.14 Å | 4.17
5: C1-C2-N3-C4 -88°; C2-N3-C4-O5 -106°; N3-C4-O5-H24 -50°; C9-C10-S11-H32 40°; N12-C13-C14-O15 -122°; C1 on C2 axial; N3 on C2 equatorial; C14 on C13 equatorial; N19 on C18 axial; N3 on C4 axial; O5 on C4 equatorial; S11 on C10 equatorial; hydrogen bond N19-H···O5 2.19 Å | 4.36

C[C@@]1(NC[C@@H]2[C@@H]3CCC[C@@H]3C[C@H]2NN)CCC[C@H]1C(N)=O:

1: C1-C2-N3-C4 65°; C2-N3-C4-C5 -175°; N3-C4-C5-C6 -168°; C11-C12-N13-N14 -61°; C12-N13-N14-H41 32° | 0.00
2: C1-C2-N3-C4 163°; C2-N3-C4-C5 167°; N3-C4-C5-C6 68°; C11-C12-N13-N14 71°; C12-N13-N14-H41 -86°; hydrogen bond N20-H···N3 2.08 Å | 0.22
3: C1-C2-N3-C4 -47°; C2-N3-C4-C5 -172°; N3-C4-C5-C6 -63°; C11-C12-N13-N14 -63°; C12-N13-N14-H41 -86° | 0.67
4: C1-C2-N3-C4 56°; C2-N3-C4-C5 177°; N3-C4-C5-C6 -62°; C11-C12-N13-N14 69°; C12-N13-N14-H41 -85°; hydrogen bond N3-H···O21 2.16 Å | 0.98
5: C1-C2-N3-C4 60°; C2-N3-C4-C5 175°; N3-C4-C5-C6 -64°; C11-C12-N13-N14 69°; C12-N13-N14-H41 -86° | 1.85